Isomers (computed, gas phase, 298.15 K, from a machine-learned potential, ±0.2 kcal/mol)

C6H7NO3:

isomer: enthalpy above the lowest of these (kcal/mol)
N#CC/C=C/CC(=O)OO: 0.0
N#CC/C=C\CC(=O)OO: 1.5

C8H17ClSSi:

C[Si](C)(C)[C@@H]1C[C@H](Cl)CCS1: 0.0
C[Si](C)(C)[C@@H]1C[C@@H](Cl)CCS1: 0.1